**Reaction energies (computed, isolated molecules, 298.15 K, machine-learned potential, ±2 kJ/mol)**

{"reaction": "C=CNC(=S)NCl + Cl (hydrogen chloride) = CC(Cl)NC(=S)NCl", "type": "addition of hydrogen chloride to the C=C bond", "reaction_enthalpy_kj_per_mol": -59, "delta_g_kj_per_mol": -15}
{"reaction": "C=CNC(=S)NCl + O (water) = CC(O)NC(=S)NCl", "type": "addition of water to the C=C bond", "reaction_enthalpy_kj_per_mol": -68, "delta_g_kj_per_mol": -20}
{"reaction": "C=CNC(=S)NCl + [H][H] (hydrogen) = CCNC(=S)NCl", "type": "hydrogenation of the C=C bond", "reaction_enthalpy_kj_per_mol": -120, "delta_g_kj_per_mol": -84}
{"reaction": "C=CNC(=S)NCl + BrBr (bromine) = S=C(NCl)NC(Br)CBr", "type": "addition of bromine to the C=C bond", "reaction_enthalpy_kj_per_mol": -107, "delta_g_kj_per_mol": -58}
{"reaction": "C=CNC(=S)NCl + Br (hydrogen bromide) = CC(Br)NC(=S)NCl", "type": "addition of hydrogen bromide to the C=C bond", "reaction_enthalpy_kj_per_mol": -69, "delta_g_kj_per_mol": -24}
{"reaction": "C=CNC(=S)NCl + Cl (hydrogen chloride) = S=C(NCl)NCCCl", "type": "addition of hydrogen chloride to the C=C bond", "reaction_enthalpy_kj_per_mol": -55, "delta_g_kj_per_mol": -10}
{"reaction": "C=CNC(=S)NCl + C=CC=C (1,3-butadiene) = S=C(NCl)NC1CC=CCC1", "type": "Diels-Alder reaction with 1,3-butadiene", "reaction_enthalpy_kj_per_mol": -165, "delta_g_kj_per_mol": -103}
{"reaction": "C=CNC(=S)NCl + Br (hydrogen bromide) = S=C(NCl)NCCBr", "type": "addition of hydrogen bromide to the C=C bond", "reaction_enthalpy_kj_per_mol": -64, "delta_g_kj_per_mol": -18}
{"reaction": "C=CNC(N)=S + O (water) = NC(=S)NCCO", "type": "addition of water to the C=C bond", "reaction_enthalpy_kj_per_mol": -32, "delta_g_kj_per_mol": 16}
{"reaction": "C=CNC(N)=S + Cl (hydrogen chloride) = NC(=S)NCCCl", "type": "addition of hydrogen chloride to the C=C bond", "reaction_enthalpy_kj_per_mol": -56, "delta_g_kj_per_mol": -13}
{"reaction": "C=CNC(N)=S + Cl (hydrogen chloride) = CC(Cl)NC(N)=S", "type": "addition of hydrogen chloride to the C=C bond", "reaction_enthalpy_kj_per_mol": -69, "delta_g_kj_per_mol": -23}
{"reaction": "C=CNC(N)=S + BrBr (bromine) = NC(=S)NC(Br)CBr", "type": "addition of bromine to the C=C bond", "reaction_enthalpy_kj_per_mol": -112, "delta_g_kj_per_mol": -65}
{"reaction": "C=CNC(N)=S + O (water) = CC(O)NC(N)=S", "type": "addition of water to the C=C bond", "reaction_enthalpy_kj_per_mol": -71, "delta_g_kj_per_mol": -22}
{"reaction": "C=CNC(N)=S + [H][H] (hydrogen) = CCNC(N)=S", "type": "hydrogenation of the C=C bond", "reaction_enthalpy_kj_per_mol": -117, "delta_g_kj_per_mol": -81}
{"reaction": "C=CNC(N)=S + Br (hydrogen bromide) = NC(=S)NCCBr", "type": "addition of hydrogen bromide to the C=C bond", "reaction_enthalpy_kj_per_mol": -66, "delta_g_kj_per_mol": -21}
{"reaction": "C=CNC(N)=S + C=CC=C (1,3-butadiene) = NC(=S)NC1CC=CCC1", "type": "Diels-Alder reaction with 1,3-butadiene", "reaction_enthalpy_kj_per_mol": -164, "delta_g_kj_per_mol": -101}
{"reaction": "CC#CNC(=S)NS + ClCl (chlorine) = S=C(NS)NC#CCCl + Cl (hydrogen chloride)", "type": "chlorination of a saturated carbon", "reaction_enthalpy_kj_per_mol": -102, "delta_g_kj_per_mol": -98}
{"reaction": "CC#CNC(=S)NS + C (methane) = C#CNC(=S)NS + CC (ethane)", "type": "exchange of groups with methane", "reaction_enthalpy_kj_per_mol": 30, "delta_g_kj_per_mol": 31}
{"reaction": "CC#CNC(=S)NS + [H][H] (hydrogen) = CC=CNC(=S)NS", "type": "hydrogenation of the C#C bond to C=C", "reaction_enthalpy_kj_per_mol": -205, "delta_g_kj_per_mol": -164}
{"reaction": "CC#CNC(N)=S + C (methane) = C#CNC(N)=S + CC (ethane)", "type": "exchange of groups with methane", "reaction_enthalpy_kj_per_mol": 29, "delta_g_kj_per_mol": 30}
{"reaction": "CC#CNC(N)=S + ClCl (chlorine) = NC(=S)NC#CCCl + Cl (hydrogen chloride)", "type": "chlorination of a saturated carbon", "reaction_enthalpy_kj_per_mol": -101, "delta_g_kj_per_mol": -97}
{"reaction": "CC#CNC(N)=S + [H][H] (hydrogen) = CC=CNC(N)=S", "type": "hydrogenation of the C#C bond to C=C", "reaction_enthalpy_kj_per_mol": -183, "delta_g_kj_per_mol": -142}
{"reaction": "CC(=O)NNC(N)=S + C (methane) = CC (ethane) + NC(=S)NNC=O", "type": "exchange of groups with methane", "reaction_enthalpy_kj_per_mol": 42, "delta_g_kj_per_mol": 38}
{"reaction": "CC(=O)NNC(N)=S + O (water) = CC(=O)O (acetic acid) + NNC(N)=S", "type": "hydrolysis of the C(=O)-N bond", "reaction_enthalpy_kj_per_mol": 4, "delta_g_kj_per_mol": -5}
{"reaction": "CC(=O)NNC(N)=S + ClCl (chlorine) = NC(=S)NNC(=O)CCl + Cl (hydrogen chloride)", "type": "chlorination of a saturated carbon", "reaction_enthalpy_kj_per_mol": -104, "delta_g_kj_per_mol": -101}
{"reaction": "CC(C)NC(N)=S + ClCl (chlorine) = CC(CCl)NC(N)=S + Cl (hydrogen chloride)", "type": "chlorination of a saturated carbon", "reaction_enthalpy_kj_per_mol": -123, "delta_g_kj_per_mol": -121}
{"reaction": "CC(C)NC(N)=S + ClCl (chlorine) = CC(C)(Cl)NC(N)=S + Cl (hydrogen chloride)", "type": "chlorination of a saturated carbon", "reaction_enthalpy_kj_per_mol": -132, "delta_g_kj_per_mol": -126}
{"reaction": "CC(C)NC(N)=S + C (methane) = CC (ethane) + CCNC(N)=S", "type": "exchange of groups with methane", "reaction_enthalpy_kj_per_mol": 24, "delta_g_kj_per_mol": 20}
{"reaction": "CCNC(=S)NC(=O)O + CN (methylamine) = CCNC(=S)NC(=O)NC + O (water)", "type": "condensation of the acid with methylamine", "reaction_enthalpy_kj_per_mol": -26, "delta_g_kj_per_mol": -25}
{"reaction": "CCNC(=S)NC(=O)O + O (water) = CCNC(N)=S + O=C(O)O", "type": "hydrolysis of the C(=O)-N bond", "reaction_enthalpy_kj_per_mol": 28, "delta_g_kj_per_mol": 23}
{"reaction": "CCNC(=S)NC(=O)O + CO (methanol) = CCNC(=S)NC(=O)OC + O (water)", "type": "esterification with methanol", "reaction_enthalpy_kj_per_mol": -21, "delta_g_kj_per_mol": -16}
{"reaction": "CCNC(=S)NC(=O)O + C (methane) = CC (ethane) + CNC(=S)NC(=O)O", "type": "exchange of groups with methane", "reaction_enthalpy_kj_per_mol": 18, "delta_g_kj_per_mol": 14}
{"reaction": "CCNC(=S)NC(=O)O + ClCl (chlorine) = O=C(O)NC(=S)NCCCl + Cl (hydrogen chloride)", "type": "chlorination of a saturated carbon", "reaction_enthalpy_kj_per_mol": -115, "delta_g_kj_per_mol": -113}
{"reaction": "CCNC(=S)NC(=O)O + ClCl (chlorine) = CC(Cl)NC(=S)NC(=O)O + Cl (hydrogen chloride)", "type": "chlorination of a saturated carbon", "reaction_enthalpy_kj_per_mol": -127, "delta_g_kj_per_mol": -124}
{"reaction": "CCNC(=S)NCF + C (methane) = CC (ethane) + CNC(=S)NCF", "type": "exchange of groups with methane", "reaction_enthalpy_kj_per_mol": 19, "delta_g_kj_per_mol": 15}
{"reaction": "CCNC(=S)NCF + ClCl (chlorine) = FCNC(=S)NCCCl + Cl (hydrogen chloride)", "type": "chlorination of a saturated carbon", "reaction_enthalpy_kj_per_mol": -122, "delta_g_kj_per_mol": -118}
{"reaction": "CCNC(=S)NCF + ClCl (chlorine) = CCNC(=S)NC(F)Cl + Cl (hydrogen chloride)", "type": "chlorination of a saturated carbon", "reaction_enthalpy_kj_per_mol": -117, "delta_g_kj_per_mol": -116}
{"reaction": "CN(C)NC(=S)NCF + ClCl (chlorine) = CN(C)NC(=S)NC(F)Cl + Cl (hydrogen chloride)", "type": "chlorination of a saturated carbon", "reaction_enthalpy_kj_per_mol": -123, "delta_g_kj_per_mol": -122}
{"reaction": "CN(C)NC(=S)NCF + ClCl (chlorine) = CN(CCl)NC(=S)NCF + Cl (hydrogen chloride)", "type": "chlorination of a saturated carbon", "reaction_enthalpy_kj_per_mol": -132, "delta_g_kj_per_mol": -129}
{"reaction": "CN(C)NC(=S)NN + ClCl (chlorine) = CN(CCl)NC(=S)NN + Cl (hydrogen chloride)", "type": "chlorination of a saturated carbon", "reaction_enthalpy_kj_per_mol": -134, "delta_g_kj_per_mol": -130}
{"reaction": "CNC(=S)NC(=O)O + ClCl (chlorine) = O=C(O)NC(=S)NCCl + Cl (hydrogen chloride)", "type": "chlorination of a saturated carbon", "reaction_enthalpy_kj_per_mol": -115, "delta_g_kj_per_mol": -112}
{"reaction": "CNC(=S)NC(=O)O + CN (methylamine) = CNC(=O)NC(=S)NC + O (water)", "type": "condensation of the acid with methylamine", "reaction_enthalpy_kj_per_mol": -25, "delta_g_kj_per_mol": -25}
{"reaction": "CNC(=S)NC(=O)O + CO (methanol) = CNC(=S)NC(=O)OC + O (water)", "type": "esterification with methanol", "reaction_enthalpy_kj_per_mol": -21, "delta_g_kj_per_mol": -16}
{"reaction": "CNC(=S)NC(=O)O + O (water) = CNC(N)=S + O=C(O)O", "type": "hydrolysis of the C(=O)-N bond", "reaction_enthalpy_kj_per_mol": 29, "delta_g_kj_per_mol": 24}
{"reaction": "COCNC(=S)NCl + ClCl (chlorine) = S=C(NCl)NCOCCl + Cl (hydrogen chloride)", "type": "chlorination of a saturated carbon", "reaction_enthalpy_kj_per_mol": -128, "delta_g_kj_per_mol": -126}
{"reaction": "COCNC(=S)NCl + ClCl (chlorine) = COC(Cl)NC(=S)NCl + Cl (hydrogen chloride)", "type": "chlorination of a saturated carbon", "reaction_enthalpy_kj_per_mol": -128, "delta_g_kj_per_mol": -126}